Conformers of CC(C)c1cocc1C(F)(F)F, calculated (isolated molecules, atoms numbered as in the SMILES, hydrogens last, ±0.4 kJ/mol)

conformer: shape, energy above the lowest (kJ/mol)
1: C1-C2-C4-C5 62°; C7-C8-C9-F10 0°, 0.00
2: C1-C2-C4-C5 -103°; C7-C8-C9-F10 133°, 1.48